Computed isomers (isolated molecules, 298.15 K)

**C6H7ClN2O (±1.9 kJ/mol)**

| isomer | enthalpy above the lowest of these (kJ/mol) |
| --- | --- |
| NC(=O)c1ccc(CCl)[nH]1 | 0.0 |
| CC(=O)Nc1ccc(Cl)[nH]1 | 39.1 |
| N#CN1CC[C@@H](Cl)CC1=O | 80.4 |
| N#CC[C@@H]1NC(=O)[C@H]1CCl | 105.9 |
| N#C[C@@H]1CCN(Cl)C(=O)C1 | 158.2 |

**C12H19NO3 (±1.1 kJ/mol)**

| isomer | enthalpy above the lowest of these (kJ/mol) |
| --- | --- |
| O=C([C@@H]1CCOC1)N1CC[C@H]2CCO[C@H]2C1 | 0.0 |
| O=C([C@@H]1CCOC1)N1CC[C@@H]2CCO[C@@H]2C1 | 4.4 |
| O=C([C@@H]1CCOC1)N1CC[C@H]2CCO[C@@H]2C1 | 14.9 |
| O=C([C@@H]1CCOC1)N1CC[C@@H]2CCO[C@H]2C1 | 17.3 |

**C8H10O (±0.8 kJ/mol)**

| isomer | enthalpy above the lowest of these (kJ/mol) |
| --- | --- |
| C#CC/C=C/C(=O)CC | 0.0 |
| C#CC/C=C\C(=O)CC | 7.9 |

**C6H7NOS (±1.7 kJ/mol)**

| isomer | enthalpy above the lowest of these (kJ/mol) |
| --- | --- |
| O[C@@H]1CN1c1cccs1 | 0.0 |
| S[C@@H]1N[C@H]1c1ccco1 | 15.8 |
| S[C@@H]1CN1c1ccco1 | 43.0 |
| S[N@@]1C[C@H]1c1ccco1 | 70.9 |
| C[S@@](=O)[C@@H]1[C@@H]2[C@@H](C#N)[C@@H]21 | 163.3 |
| C[S@@](=O)[C@H]1C=C1CC#N | 170.2 |